# Conformers, calculated (isolated molecules, atoms numbered as in the SMILES, hydrogens last, ±0.1 kcal/mol)

## C=C[C@@H]1N[C@@H]1C#CC

conformer	shape	ΔE (kcal/mol)
1	C1-C2-C3-N4 -146°	0.00
2	C1-C2-C3-N4 -15°	0.30
3	C1-C2-C3-N4 -3°	0.63
4	C1-C2-C3-N4 117°	1.73

## CC(=O)O[C@@H]1C=C(C(N)=O)C1

conformer	shape	ΔE (kcal/mol)
1	C1-C2-O4-C5 -179°; C2-O4-C5-C6 -73°; C6-C7-C8-N9 1°; C7-C8-N9-H17 10°	0.00
2	C1-C2-O4-C5 -180°; C2-O4-C5-C6 -73°; C6-C7-C8-N9 -3°; C7-C8-N9-H17 6°	0.00
3	C1-C2-O4-C5 180°; C2-O4-C5-C6 173°; C6-C7-C8-N9 178°; C7-C8-N9-H17 1°	0.23
4	C1-C2-O4-C5 -179°; C2-O4-C5-C6 175°; C6-C7-C8-N9 -2°; C7-C8-N9-H17 -3°	0.56
5	C1-C2-O4-C5 -179°; C2-O4-C5-C6 49°; C6-C7-C8-N9 -19°; C7-C8-N9-H17 -172°	2.66

## CCO[C@@]1(/C=N/C[C@@H]2CS2)CC[C@@H](Br)C1

conformer	shape	ΔE (kcal/mol)
1	C1-C2-O3-C4 -174°; C2-O3-C4-C5 66°; O3-C4-C5-N6 -141°; C5-N6-C7-C8 -114°; N6-C7-C8-C9 152°	0.00
2	C1-C2-O3-C4 -177°; C2-O3-C4-C5 63°; O3-C4-C5-N6 -143°; C5-N6-C7-C8 -113°; N6-C7-C8-C9 153°	0.08
3	C1-C2-O3-C4 177°; C2-O3-C4-C5 -66°; O3-C4-C5-N6 141°; C5-N6-C7-C8 -110°; N6-C7-C8-C9 152°	0.21
4	C1-C2-O3-C4 171°; C2-O3-C4-C5 -67°; O3-C4-C5-N6 141°; C5-N6-C7-C8 110°; N6-C7-C8-C9 23°	0.82
5	C1-C2-O3-C4 -172°; C2-O3-C4-C5 69°; O3-C4-C5-N6 -139°; C5-N6-C7-C8 112°; N6-C7-C8-C9 28°	1.07

## CCO[C@@]1(/C=N\C[C@@H]2CS2)CC[C@@H](Br)C1

conformer	shape	ΔE (kcal/mol)
1	C1-C2-O3-C4 171°; C2-O3-C4-C5 -55°; O3-C4-C5-N6 -56°; C5-N6-C7-C8 138°; N6-C7-C8-C9 28°	0.00
2	C1-C2-O3-C4 -179°; C2-O3-C4-C5 61°; O3-C4-C5-N6 43°; C5-N6-C7-C8 163°; N6-C7-C8-C9 158°	0.85
3	C1-C2-O3-C4 -179°; C2-O3-C4-C5 60°; O3-C4-C5-N6 48°; C5-N6-C7-C8 127°; N6-C7-C8-C9 27°	0.89
4	C1-C2-O3-C4 -161°; C2-O3-C4-C5 -172°; O3-C4-C5-N6 -53°; C5-N6-C7-C8 -136°; N6-C7-C8-C9 156°	0.97
5	C1-C2-O3-C4 161°; C2-O3-C4-C5 -71°; O3-C4-C5-N6 -178°; C5-N6-C7-C8 144°; N6-C7-C8-C9 -88°	1.71